**Calculated bond strengths (isolated molecules, 298.15 K, machine-learned potential, ±0.5 kcal/mol)**

**CCC(C)n1cncn1**

bond: radicals formed, bond dissociation enthalpy (kcal/mol)
C-C: [CH3] + [CH2]C(C)n1cncn1, 92.1
C-C: [CH2]C + C[CH]n1cncn1, 84.4
C-C: CC[CH]n1cncn1 + [CH3], 85.7
C-N: C[CH]CC + C1=NC=N[N]1, 98.2
C-H: [CH2]CC(C)n1cncn1 + [H], 101.8
C-H: C[CH]C(C)n1cncn1 + [H], 100.2
C-H: CC[C](C)n1cncn1 + [H], 93.7
C-H: [CH2]C(CC)n1cncn1 + [H], 103.2
C-H: CCC(C)n1[c]ncn1 + [H], 118.4
C-H: CCC(C)n1cn[c]n1 + [H], 118.3

**O=CCNC(=O)CF**

C-C: [CH]=O + [CH2]NC(=O)CF, 77.2
C-N: [CH2]C=O + [NH]C(=O)CF, 93.3
C-N: [NH]CC=O + O=[C]CF, 100.6
C-C: O=[C]NCC=O + [CH2]F, 89.5
C-F: [CH2]C(=O)NCC=O + [F], 107.9
C-H: O=[C]CNC(=O)CF + [H], 91.1
C-H: O=C[CH]NC(=O)CF + [H], 81.0
N-H: O=CC[N]C(=O)CF + [H], 114.3
C-H: O=CCNC(=O)[CH]F + [H], 95.2

**CC#Cc1cncs1**

C-C: [CH3] + [C]#Cc1cncs1, 122.0
C-C: [C]#CC + [c]1cncs1, 145.0
C-H: [CH2]C#Cc1cncs1 + [H], 88.0
C-H: CC#Cc1[c]ncs1 + [H], 115.2
C-H: CC#Cc1cn[c]s1 + [H], 110.8

**O=Cc1ccc(O)nc1**

C-C: [CH]=O + Oc1cc[c]cn1, 101.3
C-O: O=Cc1cc[c]nc1 + [OH], 116.5
C-H: O=[C]c1ccc(O)nc1 + [H], 91.0
C-H: O=Cc1[c]cc(O)nc1 + [H], 114.0
C-H: O=Cc1c[c]c(O)nc1 + [H], 115.1
O-H: [O]c1ccc(C=O)cn1 + [H], 99.0
C-H: O=Cc1[c]nc(O)cc1 + [H], 108.7